Reaction enthalpies from bond strengths (calculated, isolated molecules, 298.15 K, bond dissociation enthalpies in kJ/mol, ±3 kJ/mol)

COC(=O)CC=CCCc1ccccc1 + Cl -> Clc1ccccc1 + CCC=CCC(=O)OC: ΔH 38 kJ/mol
  broken: C-C in COC(=O)CC=CCCc1ccccc1 437, Cl-H in Cl 431
  formed: C-Cl in Clc1ccccc1 405, C-H in CCC=CCC(=O)OC 425